Calculated enthalpies of isomers (gas phase, 298.15 K)

C11H22N2O (±0.01 eV)

isomer: ΔH relative to the lowest isomer listed (eV)
CN[C@@H]1C[C@@H](CCO)[C@@]2(C)NCC[C@@H]12: 0.000
CN[C@@H]1C[C@@H](CCO)[C@]2(C)NCC[C@H]12: 0.311
CN[C@@H]1C[C@@H](CCO)[C@]2(C)NCC[C@@H]12: 0.511
CN[C@@H]1C[C@@H](CCO)[C@@]2(C)NCC[C@H]12: 0.608

C3H8ClNO2 (±0.014 eV)

NC[C@@H](O)[C@@H](O)Cl: 0.000
CO[C@@](N)(O)CCl: 0.099
COC[C@@](N)(O)Cl: 0.323
NCOCOCCl: 0.720

C7H13NO2S (±0.009 eV)

C/N=C(\CC1CC1)S(C)(=O)=O: 0.000
C/N=C(/CC1CC1)S(C)(=O)=O: 0.151

C2H4BN3O2 (±0.016 eV)

OB(O)n1nccn1: 0.000
OB(O)c1nnc[nH]1: 0.097
OB(O)c1nc[nH]n1: 0.330
OB(O)c1cnn[nH]1: 0.790

C9H11NO2 (±0.02 eV)

CC(=O)C/C=C\[C@@H](C=O)CC#N: 0.000
Nc1ccc(/C=C/COO)cc1: 2.004

C8H11F6N3O (±0.012 eV)

C[C@@H]1[C@@H](N(/C=N/O)C(F)(F)F)CCN1C(F)(F)F: 0.000
C[C@@H]1[C@@H](N(/C=N\O)C(F)(F)F)CCN1C(F)(F)F: 0.127
C[C@@H]1[C@H](N(/C=N/O)C(F)(F)F)CCN1C(F)(F)F: 0.131
C[C@@H]1[C@H](N(/C=N\O)C(F)(F)F)CCN1C(F)(F)F: 0.169

C5H9ClFN (±0.008 eV)

CN(/C=C\F)CCCl: 0.000
CN(/C=C/F)CCCl: 0.014

C13H9N3O4 (±0.013 eV)

O=C(Oc1cccc2[nH]cc(/C=N\O)c12)c1cocn1: 0.000
O=C(Oc1cccc2[nH]cc(/C=N/O)c12)c1cocn1: 0.046